Computed positions (Å) and forces (eV/Å, ±0.009), distorted molecules. Atoms in the order of the SMILES, hydrogens last

## FC(F)/C=C\[C@H]1C[C@H]1F

Energy above the relaxed shape: 4.158 eV

atom	x (Å)	y (Å)	z (Å)	Fx (eV/Å)	Fy (eV/Å)	Fz (eV/Å)
F1	-0.896	0.917	3.281	-4.694	9.978	7.066
C2	-0.480	0.112	2.568	5.943	-10.704	-7.483
F3	0.884	0.229	2.327	1.375	1.492	-0.024
C4	-1.096	-0.024	1.195	-8.057	-1.247	11.924
C5	-0.866	-0.122	0.026	4.914	0.633	-12.499
C6	0.474	0.131	-0.654	3.957	-0.863	7.160
C7	0.906	-0.651	-1.848	-3.346	-5.053	-0.388
C8	0.622	0.681	-1.914	0.550	6.370	-3.670
F9	-0.547	1.042	-2.469	-1.828	0.313	-1.271
H10	-0.359	-0.821	3.145	-1.303	-0.703	-0.684
H11	-2.285	-0.376	1.389	2.777	1.262	-0.105
H12	-1.555	-0.210	-0.823	-0.519	-0.449	1.031
H13	1.487	0.301	0.088	-3.307	-0.252	-1.896
H14	1.821	-1.061	-1.912	3.092	-0.916	-0.085
H15	0.128	-1.389	-2.173	0.627	0.976	-0.044
H16	1.346	1.457	-2.260	-0.180	-0.837	0.965

Bond to hydrogen, length, relaxed length, force on H away from its neighbour:
C2–H10 1.104 1.091 0.094
C4–H11 1.255 1.082 -3.001
C5–H12 1.097 1.084 -0.436
C6–H13 1.267 1.076 -3.788
C7–H14 1.005 1.078 3.195
C7–H15 1.121 1.080 -1.065
C8–H16 1.116 1.079 -0.998

## CP(C)[C@H](Cl)Cc1ccc(Cl)cc1

Energy above the relaxed shape: 3.580 eV

atom	x (Å)	y (Å)	z (Å)	Fx (eV/Å)	Fy (eV/Å)	Fz (eV/Å)
C1	2.419	-2.498	-0.827	0.846	2.910	-2.960
P2	1.736	-1.128	0.075	-2.451	-1.705	3.383
C3	1.619	0.098	-1.112	-1.103	4.076	-2.989
C4	-0.209	-1.906	0.130	3.259	-1.666	-1.209
Cl5	-0.878	-2.196	-1.519	0.132	0.199	0.098
C6	-1.116	-1.157	0.998	-1.876	-3.912	1.857
C7	-1.162	0.225	0.729	0.484	2.749	2.641
C8	-0.494	1.105	1.554	1.862	-0.602	2.173
C9	-0.482	2.464	1.338	1.875	2.580	1.610
C10	-1.116	3.076	0.333	-3.992	-2.841	-2.434
Cl11	-1.290	4.801	0.228	0.187	-0.739	-0.300
C12	-2.067	2.062	-0.453	1.785	8.834	-0.636
C13	-2.040	0.794	-0.155	1.987	0.311	0.879
H14	1.871	-2.607	-1.757	-0.150	-0.401	-0.166
H15	2.478	-3.348	-0.300	-0.014	-3.068	1.953
H16	3.442	-2.219	-1.121	-0.163	-0.070	0.137
H17	0.962	1.145	-0.730	1.937	-3.279	-1.226
H18	2.666	0.446	-1.378	-1.094	-0.202	0.432
H19	1.211	-0.338	-2.101	0.201	0.990	1.373
H20	0.032	-2.942	0.526	-0.532	1.181	-0.402
H21	-2.207	-1.638	0.960	2.221	0.830	0.195
H22	-0.633	-1.410	1.986	-0.958	0.711	-0.490
H23	0.120	0.877	2.514	-1.168	-0.551	-2.003
H24	0.102	3.153	2.004	-0.524	-1.016	-0.380
H25	-2.614	2.676	-1.271	0.460	-1.912	1.411
H26	-2.570	0.190	-0.699	-3.211	-3.407	-2.951

Bond to hydrogen, length, relaxed length, force on H away from its neighbour:
C1–H14 1.085 1.090 0.258
C1–H15 1.002 1.090 3.629
C1–H16 1.100 1.090 -0.206
C3–H17 1.294 1.087 -3.999
C3–H18 1.135 1.091 -1.172
C3–H19 1.155 1.089 -1.620
C4–H20 1.135 1.091 -1.331
C6–H21 1.193 1.090 -2.372
C6–H22 1.128 1.092 -0.998
C8–H23 1.162 1.082 -2.164
C9–H24 1.122 1.079 -1.122
C12–H25 1.160 1.079 -2.224
C13–H26 0.970 1.081 5.529

## CC(=O)CCC(=O)NO

Energy above the relaxed shape: 0.155 eV

atom	x (Å)	y (Å)	z (Å)	Fx (eV/Å)	Fy (eV/Å)	Fz (eV/Å)
C1	0.685	2.605	-0.070	-1.566	-1.454	2.957
C2	0.776	1.105	-0.121	-0.050	-0.048	0.089
O3	1.199	0.520	-1.097	-0.001	0.038	-0.005
C4	0.311	0.358	1.111	0.009	0.002	-0.011
C5	0.284	-1.152	0.914	0.001	0.001	-0.008
C6	-0.843	-1.543	-0.005	-0.014	0.008	-0.024
O7	-2.025	-1.501	0.316	0.020	-0.010	-0.005
N8	-0.474	-1.970	-1.239	-0.004	0.000	0.042
O9	-1.528	-2.125	-2.140	0.001	-0.002	-0.016
H10	-0.365	2.896	-0.029	-0.016	-0.028	0.056
H11	1.162	2.985	0.832	-0.032	-0.028	0.046
H12	1.111	3.002	-0.880	1.654	1.532	-3.130
H13	0.987	0.626	1.926	0.005	0.000	0.005
H14	-0.675	0.727	1.400	0.003	-0.002	-0.009
H15	1.237	-1.497	0.518	-0.006	0.000	0.002
H16	0.102	-1.642	1.867	-0.002	-0.012	0.013
H17	0.313	-1.499	-1.664	0.008	0.005	-0.009
H18	-2.294	-1.932	-1.569	-0.011	-0.001	0.008

Bond to hydrogen, length, relaxed length, force on H away from its neighbour:
C1–H10 1.090 1.090 0.010
C1–H11 1.089 1.089 0.014
C1–H12 0.998 1.085 3.857
C4–H13 1.092 1.092 0.007
C4–H14 1.092 1.092 -0.006
C5–H15 1.088 1.088 -0.006
C5–H16 1.087 1.087 0.017
N8–H17 1.011 1.011 0.012
O9–H18 0.975 0.975 0.013